## Computed binding of pairs of molecules (gas phase, best geometry found, against the relaxed molecules far apart, machine-learned potential, ±0.4 kJ/mol)

pair	interaction energy (kJ/mol)	closest contact
CC(C)(C)CN with benzonitrile, N#Cc1ccccc1	-25.7	N···H 2.38 Å